Conformers of C=C[C@H]1CN(Br)CCO1, calculated (isolated molecules, atoms numbered as in the SMILES, hydrogens last, from a machine-learned potential, ±0.1 kcal/mol):

| conformer | shape | ΔE (kcal/mol) |
| --- | --- | --- |
| 1 | C1-C2-C3-C4 -119°; C2 on C3 equatorial; Br6 on N5 equatorial | 0.00 |
| 2 | C1-C2-C3-C4 113°; C2 on C3 equatorial; Br6 on N5 equatorial | 0.28 |
| 3 | C1-C2-C3-C4 13°; C2 on C3 equatorial; Br6 on N5 equatorial | 1.01 |
| 4 | C1-C2-C3-C4 -117°; C2 on C3 equatorial; Br6 on N5 axial | 1.53 |
| 5 | C1-C2-C3-C4 111°; C2 on C3 equatorial; Br6 on N5 axial | 1.89 |